Proton affinities of C1Cc2nsnc2S1, calculated (gas phase, 298.15 K, from a machine-learned potential, ±1.9 kJ/mol):

ion formed: atom, proton affinity (kJ/mol)
C1Cc2ns[nH+]c2S1: N, 863.6
C1Cc2[nH+]snc2S1: N, 845.9
C1Cc2nsnc2[SH+]1: S, 778.8